Calculated acidities of O=C(CF)SCCl (isolated molecules, 298.15 K, ±0.4 kcal/mol)

ion formed: atom | deprotonation enthalpy (kcal/mol)
O=C([CH-]F)SCCl: C | 349.6